Computed geometry and vibrations of N#CC[C@@H](Nc1ccccc1)C(=O)O, C10H10N2O2 (isolated molecules, Å, at the energy minimum):

24
N#CC[C@@H](Nc1ccccc1)C(=O)O C10H10N2O2
N -3.09 2.31 1.49
C -2.24 2.18 0.71
C -1.20 1.98 -0.30
C -1.15 0.51 -0.77
N -0.71 -0.37 0.26
C 0.64 -0.67 0.43
C 1.00 -1.77 1.22
C 2.33 -2.08 1.43
C 3.34 -1.31 0.87
C 3.00 -0.22 0.08
C 1.66 0.11 -0.14
C -2.51 0.05 -1.25
O -3.06 -0.95 -0.90
O -3.03 0.92 -2.14
H -1.40 2.65 -1.14
H -0.24 2.24 0.14
H -0.49 0.48 -1.65
H -1.34 -1.14 0.42
H 0.22 -2.37 1.66
H 2.58 -2.94 2.04
H 4.38 -1.55 1.04
H 3.76 0.40 -0.36
H 1.43 0.97 -0.75
H -3.90 0.58 -2.39

Harmonic vibrations (cm^-1): 35, 61, 68, 72, 102, 142, 217, 231, 301, 327, 362, 384, 416, 477, 516, 543, 563, 577, 626, 647, 651, 704, 761, 774, 829, 833, 849, 889, 923, 975, 993, 995, 1012, 1046, 1050, 1108, 1165, 1173, 1198, 1205, 1248, 1280, 1296, 1323, 1352, 1363, 1378, 1410, 1469, 1481, 1532, 1552, 1638, 1659, 1828, 2301, 3002, 3080, 3133, 3175, 3182, 3193, 3199, 3213, 3586, 3771
Zero-point energy: 5.111 eV
Entropy at 298.15 K (vibrations below 60 cm^-1 counted as 60): 473.5 J/(mol K)
Rotational constants (GHz): 1.351, 0.377, 0.356